Vibrations (computed, gas phase, harmonic)

**CS(=O)(=O)C[C@@H](N)CCO, C5H13NO3S**

Harmonic vibrations (cm^-1): 39, 59, 93, 131, 191, 202, 234, 247, 290, 310, 343, 367, 411, 455, 487, 525, 558, 695, 745, 780, 850, 860, 909, 928, 969, 979, 1002, 1041, 1068, 1108, 1120, 1177, 1191, 1200, 1238, 1282, 1331, 1352, 1356, 1369, 1395, 1401, 1427, 1449, 1462, 1463, 1470, 1483, 1518, 1669, 2990, 3021, 3046, 3056, 3062, 3077, 3092, 3120, 3167, 3176, 3482, 3569, 3690
Zero-point energy: 5.318 eV
Entropy at 298.15 K (vibrations below 60 cm^-1 counted as 60): 444.0 J/(mol K)
Rotational constants (GHz): 2.798, 0.530, 0.504

**CS(=O)(=O)C[C@@H](N)CF, C4H10FNO2S**

Harmonic vibrations (cm^-1): 43, 84, 134, 166, 196, 217, 260, 300, 301, 357, 398, 446, 475, 497, 537, 713, 792, 864, 889, 927, 970, 982, 1010, 1076, 1100, 1139, 1174, 1200, 1242, 1270, 1298, 1354, 1371, 1388, 1401, 1433, 1448, 1462, 1466, 1520, 1676, 3048, 3054, 3062, 3065, 3121, 3136, 3169, 3178, 3494, 3578
Zero-point energy: 4.183 eV
Entropy at 298.15 K (vibrations below 60 cm^-1 counted as 60): 417.2 J/(mol K)
Rotational constants (GHz): 2.267, 0.861, 0.742